Geometry and vibrations, calculated (gas phase, Å, at the energy minimum)

**O[C@H]1c2nccc(Cl)c2[C@@H]1C(F)F, C8H6ClF2NO**

19
O[C@H]1c2nccc(Cl)c2[C@@H]1C(F)F C8H6ClF2NO
O -0.99 0.58 -2.50
C -0.05 0.66 -1.46
C -0.58 0.83 -0.04
N -1.24 1.73 0.66
C -1.44 1.33 1.93
C -0.99 0.12 2.48
C -0.31 -0.79 1.68
Cl 0.24 -2.30 2.30
C -0.11 -0.41 0.37
C 0.42 -0.76 -1.00
C 1.90 -1.05 -1.10
F 2.61 -0.04 -0.52
F 2.26 -1.09 -2.41
H -1.38 1.45 -2.63
H 0.78 1.33 -1.71
H -1.98 2.02 2.57
H -1.20 -0.10 3.51
H -0.13 -1.55 -1.51
H 2.19 -1.98 -0.63

Vibrational wavenumbers, cm⁻¹: 56, 60, 82, 129, 161, 193, 233, 248, 312, 344, 393, 414, 491, 528, 552, 582, 667, 697, 700, 797, 842, 887, 894, 956, 986, 1029, 1070, 1112, 1122, 1146, 1175, 1190, 1203, 1212, 1255, 1298, 1326, 1360, 1389, 1401, 1420, 1431, 1497, 1628, 1630, 3063, 3098, 3107, 3188, 3216, 3834
Zero-point energy: 344.5 kJ/mol
Entropy at 298.15 K (vibrations below 60 cm^-1 counted as 60): 447.0 J/(mol K)
Rotational constants (GHz): 0.896, 0.604, 0.418

**O/C=C(\C(F)F)n1nnnc1C(F)F, C5H4F4N4O**

18
O/C=C(\C(F)F)n1nnnc1C(F)F C5H4F4N4O
O 0.10 -2.74 -1.11
C 0.36 -1.69 -0.33
C 0.41 -0.39 -0.68
C 0.22 0.20 -2.04
F -0.93 0.90 -2.10
F 0.14 -0.79 -2.97
N 0.67 0.57 0.33
N 1.79 1.33 0.29
N 1.73 2.14 1.28
N 0.60 1.94 2.00
C -0.05 0.98 1.39
C -1.36 0.44 1.84
F -1.23 -0.84 2.25
F -2.24 0.45 0.82
H -0.05 -2.44 -2.02
H 0.54 -1.97 0.70
H 1.04 0.86 -2.32
H -1.75 1.04 2.66

Vibrational wavenumbers, cm⁻¹: 32, 39, 58, 87, 96, 145, 196, 223, 267, 331, 345, 395, 423, 463, 483, 548, 595, 599, 657, 728, 762, 822, 904, 968, 984, 1001, 1082, 1097, 1109, 1127, 1144, 1154, 1228, 1304, 1333, 1352, 1381, 1383, 1396, 1433, 1451, 1524, 1582, 1737, 3117, 3141, 3217, 3787
Zero-point energy: 294.5 kJ/mol
Entropy at 298.15 K (vibrations below 60 cm^-1 counted as 60): 468.1 J/(mol K)
Rotational constants (GHz): 0.914, 0.576, 0.483

**O/C=C/[C@H]1CC[C@H](CCO)[C@@H](C(F)F)[C@@H]1/C=C/n1cccc1, C17H23F2NO2**

45
O/C=C/[C@H]1CC[C@H](CCO)[C@@H](C(F)F)[C@@H]1/C=C/n1cccc1 C17H23F2NO2
O 1.68 -3.98 1.80
C 0.74 -3.06 1.44
C 0.82 -1.74 1.62
C -0.26 -0.79 1.21
C -0.91 -0.12 2.44
C -1.40 1.30 2.15
C -2.02 1.42 0.77
C -3.29 0.57 0.59
C -4.38 0.88 1.60
O -4.73 2.25 1.64
C -0.97 1.07 -0.32
C -0.51 2.30 -1.05
F -1.56 2.93 -1.64
F 0.04 3.20 -0.17
C 0.24 0.28 0.23
C 1.03 -0.32 -0.89
C 2.28 0.05 -1.18
N 3.08 -0.47 -2.20
C 2.77 -1.47 -3.09
C 3.84 -1.66 -3.92
C 4.86 -0.74 -3.52
C 4.36 -0.03 -2.46
H 2.43 -3.53 2.19
H -0.11 -3.53 0.98
H 1.70 -1.31 2.09
H -1.02 -1.38 0.67
H -0.18 -0.10 3.25
H -1.73 -0.76 2.79
H -0.57 1.99 2.21
H -2.11 1.61 2.92
H -2.32 2.46 0.63
H -3.68 0.74 -0.42
H -3.05 -0.49 0.66
H -4.06 0.63 2.61
H -5.26 0.26 1.39
H -5.05 2.51 0.77
H -1.45 0.44 -1.08
H 0.23 2.10 -1.82
H 0.89 0.97 0.78
H 0.55 -1.11 -1.47
H 2.77 0.83 -0.61
H 1.81 -1.96 -3.06
H 3.90 -2.37 -4.72
H 5.83 -0.62 -3.96
H 4.79 0.76 -1.87

Vibrational wavenumbers, cm⁻¹: 23, 25, 28, 38, 48, 64, 73, 88, 90, 117, 146, 151, 168, 190, 210, 229, 248, 256, 275, 303, 315, 339, 342, 392, 399, 432, 450, 469, 524, 537, 567, 570, 596, 618, 624, 663, 694, 709, 734, 777, 800, 820, 830, 833, 845, 884, 887, 895, 916, 928, 955, 962, 976, 991, 1007, 1020, 1031, 1076, 1080, 1086, 1094, 1095, 1103, 1114, 1115, 1133, 1147, 1155, 1162, 1165, 1186, 1203, 1216, 1227, 1259, 1262, 1277, 1294, 1310, 1322, 1326, 1336, 1338, 1342, 1350, 1364, 1367, 1381, 1386, 1388, 1392, 1408, 1419, 1423, 1424, 1426, 1430, 1442, 1482, 1498, 1508, 1531, 1534, 1568, 1724, 1729, 3005, 3010, 3016, 3024, 3033, 3035, 3052, 3056, 3075, 3083, 3096, 3102, 3110, 3121, 3153, 3182, 3197, 3249, 3258, 3272, 3283, 3826, 3837
Zero-point energy: 997.5 kJ/mol
Entropy at 298.15 K (vibrations below 60 cm^-1 counted as 60): 655.5 J/(mol K)
Rotational constants (GHz): 0.374, 0.158, 0.123

**O/C=C/[C@H]1CC[C@H](CCO)[C@@H](C(F)F)[C@@H]1/C=C\n1cccc1, C17H23F2NO2**

45
O/C=C/[C@H]1CC[C@H](CCO)[C@@H](C(F)F)[C@@H]1/C=C\n1cccc1 C17H23F2NO2
O 2.17 -0.78 -4.09
C 2.17 -0.65 -2.74
C 1.29 0.05 -2.03
C 1.29 0.12 -0.53
C 1.59 1.55 -0.07
C 1.50 1.68 1.44
C 0.11 1.30 1.95
C -0.03 1.58 3.45
C 0.74 0.64 4.36
O 0.72 1.08 5.71
C -0.21 -0.15 1.54
C -1.59 -0.53 2.03
F -2.55 0.13 1.32
F -1.84 -1.86 1.89
C -0.08 -0.36 0.01
C -0.27 -1.80 -0.37
C -0.80 -2.29 -1.49
N -1.37 -1.53 -2.53
C -2.24 -0.47 -2.42
C -2.43 0.07 -3.66
C -1.65 -0.69 -4.58
C -1.01 -1.67 -3.85
H 1.35 -0.40 -4.43
H 2.98 -1.21 -2.29
H 0.50 0.59 -2.54
H 2.07 -0.54 -0.14
H 2.57 1.84 -0.43
H 0.87 2.23 -0.53
H 1.72 2.70 1.75
H 2.25 1.04 1.91
H -0.61 1.94 1.43
H -1.08 1.58 3.74
H 0.34 2.59 3.64
H 1.79 0.60 4.08
H 0.34 -0.38 4.30
H -0.19 1.13 6.01
H 0.49 -0.83 2.04
H -1.75 -0.30 3.09
H -0.84 0.27 -0.47
H 0.12 -2.54 0.32
H -0.78 -3.36 -1.68
H -2.68 -0.23 -1.46
H -3.08 0.89 -3.90
H -1.58 -0.56 -5.64
H -0.32 -2.44 -4.15

Vibrational wavenumbers, cm⁻¹: 27, 33, 44, 54, 62, 75, 79, 100, 105, 144, 154, 165, 199, 206, 214, 225, 244, 276, 288, 295, 309, 332, 380, 394, 427, 458, 472, 477, 485, 549, 558, 581, 597, 624, 635, 668, 707, 727, 751, 765, 774, 789, 836, 856, 858, 882, 885, 889, 926, 940, 963, 965, 981, 987, 1008, 1040, 1050, 1068, 1076, 1080, 1088, 1093, 1103, 1112, 1117, 1132, 1140, 1154, 1160, 1171, 1175, 1202, 1211, 1227, 1262, 1271, 1282, 1302, 1305, 1317, 1321, 1327, 1332, 1342, 1356, 1361, 1372, 1386, 1392, 1395, 1395, 1406, 1410, 1424, 1431, 1432, 1437, 1448, 1491, 1498, 1510, 1527, 1536, 1556, 1716, 1728, 3000, 3005, 3010, 3017, 3021, 3024, 3031, 3070, 3076, 3082, 3085, 3106, 3115, 3116, 3161, 3190, 3194, 3243, 3254, 3265, 3273, 3778, 3841
Zero-point energy: 999.2 kJ/mol
Entropy at 298.15 K (vibrations below 60 cm^-1 counted as 60): 641.6 J/(mol K)
Rotational constants (GHz): 0.489, 0.172, 0.146